# Geometry, computed (isolated molecules, Å, at the energy minimum)

## C=C[C@@H](N)O/C=C\CCl, C6H10ClNO

Rotational constants (GHz): 2.758, 0.551, 0.521

19
C=C[C@@H](N)O/C=C\CCl C6H10ClNO
C 0.15 -1.39 -1.81
C 1.20 -1.90 -2.46
C -0.83 2.69 0.98
H 1.34 -1.14 1.28
H -0.52 2.50 -0.04
H 1.17 -2.02 -3.53
H -0.51 -1.99 0.14
H 2.09 -2.21 -1.93
Cl 0.56 3.51 1.79
C -1.04 0.23 1.14
H -0.74 -1.10 -2.33
H -1.30 -0.67 1.69
H -1.59 1.51 2.69
N 1.39 -1.23 0.28
H -1.64 3.42 0.98
C -1.19 1.44 1.68
O -0.61 0.04 -0.13
H 1.97 -0.48 -0.08
C 0.10 -1.20 -0.32

## NC(=O)[C@@H]1C[C@@H]2CC[C@H]3COCCC[C@@]3(/C=N/O)[C@@H]2C1, C15H24N2O3

Rotational constants (GHz): 0.595, 0.229, 0.199

44
NC(=O)[C@@H]1C[C@@H]2CC[C@H]3COCCC[C@@]3(/C=N/O)[C@@H]2C1 C15H24N2O3
H 1.51 1.18 3.11
H -2.04 -4.10 -1.19
H 1.65 1.66 0.79
H 2.12 0.53 -1.36
C -0.43 2.05 0.41
O 0.42 0.63 -3.53
C 1.82 -0.52 -1.31
H 1.22 -0.85 -4.72
H -0.61 -1.71 1.97
H -1.57 -0.41 1.29
H -0.76 -1.03 -3.13
H -1.40 1.80 0.85
N -1.78 1.00 4.87
H -0.97 0.88 5.44
C -0.64 0.24 -1.36
N -1.07 -2.51 -1.04
C 0.54 1.35 2.64
C 0.68 1.28 1.11
C -0.61 -0.64 1.75
C -1.75 0.76 3.53
H 0.18 2.33 2.96
H -1.62 -0.06 -0.98
C 0.05 -2.08 -0.64
H 0.48 2.07 -1.54
O -1.16 -3.91 -0.86
C 1.48 -0.24 -3.84
C 1.91 -1.16 -2.70
O -2.71 1.01 2.82
H -2.57 1.49 5.25
H 1.32 -2.08 -2.72
C 0.56 -0.23 0.84
C -0.45 1.73 -1.08
H 0.01 -0.40 3.82
H -1.25 2.28 -1.57
C -0.69 0.03 -2.88
H -1.58 0.52 -3.26
H 2.94 -1.46 -2.90
C -0.44 0.20 3.02
H 2.30 0.42 -4.12
H 2.53 -1.02 -0.65
H 1.46 -0.71 1.22
H -0.28 3.12 0.57
C 0.42 -0.63 -0.65
H 0.78 -2.79 -0.23

## NC(=O)[C@@H]1C[C@H]2CC[C@@H]3COCCC[C@@]3(/C=N/O)[C@H]2C1, C15H24N2O3

Rotational constants (GHz): 0.553, 0.214, 0.208

44
NC(=O)[C@@H]1C[C@H]2CC[C@@H]3COCCC[C@@]3(/C=N/O)[C@H]2C1 C15H24N2O3
H 1.21 -0.84 -3.13
H -1.63 1.92 -0.33
H 0.11 -2.07 -1.38
H -0.20 -2.59 1.11
H -0.60 0.22 -1.69
H -3.33 1.48 1.40
C 0.79 -1.28 -1.07
C 1.75 -0.88 -2.18
H 0.59 0.22 1.94
H -2.87 -0.88 0.97
C -2.35 1.88 1.68
H 4.28 0.74 -3.34
C -0.90 0.05 0.42
C -2.02 1.36 3.07
H 2.32 -1.01 0.44
O 1.42 2.05 -3.51
C 2.34 1.40 -3.05
C -1.30 1.53 0.63
C 1.15 1.09 -0.83
C 2.22 0.55 -1.80
H -2.71 1.78 3.80
H -3.67 -2.32 -1.84
C 0.55 -1.84 1.35
C -1.03 -0.81 2.90
H -0.38 -0.76 3.78
O -3.61 -1.98 -0.94
H -2.44 2.96 1.72
H 3.65 1.78 -4.56
C 0.03 0.03 -0.81
C -0.17 -0.52 1.66
N -2.37 -1.30 -0.97
H -0.38 2.07 0.89
H 2.58 -1.57 -2.30
N 3.55 1.34 -3.67
H 3.19 0.50 -1.32
H -1.00 1.63 3.37
C 1.53 -1.72 0.19
C -2.15 -0.76 0.17
H 2.02 -2.68 0.01
H 1.59 1.21 0.16
H 0.79 2.06 -1.16
H 1.06 -2.18 2.25
O -2.20 -0.04 3.12
H -1.40 -1.84 2.84

## C[S@@](=O)/N=C/C=C/CO, C5H9NO2S

Rotational constants (GHz): 4.464, 0.466, 0.441

18
C[S@@](=O)/N=C/C=C/CO C5H9NO2S
C -2.91 0.58 -1.57
H -2.96 0.01 -2.49
C -0.93 0.20 -0.07
C 3.17 -1.46 1.47
H 4.24 -1.46 1.63
H 2.66 -2.00 2.26
H 2.92 -1.86 0.49
O -3.70 -0.11 -0.63
C 0.48 0.40 0.24
H -3.33 1.57 -1.78
H -3.76 0.42 0.17
H -1.51 -0.42 0.60
H 1.08 1.02 -0.44
H -0.86 1.34 -1.83
C -1.47 0.74 -1.17
O 3.22 0.90 0.31
N 1.01 -0.13 1.28
S 2.65 0.26 1.51

## C[S@@](=O)/N=C/C=C\CO, C5H9NO2S

Rotational constants (GHz): 2.554, 0.826, 0.684

18
C[S@@](=O)/N=C/C=C\CO C5H9NO2S
C 0.37 -1.33 0.16
H -1.91 -0.83 2.69
C 1.65 1.27 -1.82
S 1.26 -0.47 -2.05
H 2.08 1.38 -0.83
H -0.55 1.28 1.09
H 2.37 1.53 -2.59
C -0.50 -1.49 1.32
H -0.41 -2.45 1.83
C -1.52 0.82 1.26
O 2.46 -1.22 -1.68
H -2.07 1.43 1.97
N 0.12 -0.48 -0.78
H 0.74 1.86 -1.93
C -1.33 -0.57 1.82
O -2.29 0.82 0.06
H -1.72 0.40 -0.59
H 1.26 -1.95 0.09

## C[S@@](=O)/N=C\C=C\CO, C5H9NO2S

Rotational constants (GHz): 3.216, 0.627, 0.549

18
C[S@@](=O)/N=C\C=C\CO C5H9NO2S
H -2.94 -3.02 -0.51
H 3.34 2.08 0.28
O -1.76 0.18 -1.41
C 2.31 2.08 0.65
H 1.04 -1.78 0.93
C 1.82 0.67 0.74
C 0.41 -1.22 0.24
C -3.04 -1.95 -0.62
H 0.23 0.78 -0.65
N -0.54 -1.91 -0.28
H 2.34 2.51 1.66
H 2.36 0.03 1.43
H -3.12 -1.46 0.36
C 0.79 0.17 0.05
H 0.67 2.93 0.06
H -3.89 -1.69 -1.24
S -1.59 -1.29 -1.44
O 1.58 2.89 -0.24